## Computed geometry and vibrations (isolated molecules, Å, at the energy minimum)

### CC(C)[C@@H]1CCCC[C@H]1OC(=O)c1ccccc1, C16H22O2

Frequencies (harmonic, cm-1): 23, 26, 35, 58, 74, 103, 149, 168, 185, 232, 235, 248, 266, 281, 309, 334, 388, 411, 419, 431, 446, 456, 479, 498, 576, 588, 625, 688, 699, 721, 787, 820, 828, 856, 868, 869, 881, 922, 934, 939, 958, 965, 976, 1001, 1013, 1014, 1019, 1046, 1049, 1057, 1078, 1094, 1097, 1113, 1136, 1143, 1174, 1186, 1194, 1196, 1220, 1247, 1272, 1287, 1309, 1323, 1332, 1336, 1348, 1356, 1362, 1374, 1379, 1389, 1396, 1407, 1411, 1415, 1426, 1485, 1491, 1493, 1494, 1497, 1506, 1509, 1516, 1518, 1530, 1633, 1652, 1768, 2993, 3021, 3026, 3028, 3030, 3033, 3035, 3042, 3077, 3079, 3084, 3088, 3099, 3105, 3105, 3110, 3113, 3184, 3195, 3204, 3214, 3220
Zero-point energy: 9.555 eV
Entropy at 298.15 K (vibrations below 60 cm^-1 counted as 60): 553.9 J/(mol K)
Rotational constants (GHz): 0.751, 0.227, 0.199

40
C16H22O2
C 2.272 -1.807 2.025
H -1.380 1.083 1.953
C 0.922 4.008 -3.457
H 2.293 -1.116 2.873
C 0.004 1.423 -2.967
H 3.246 -2.297 1.993
C -0.206 -2.148 2.226
C 0.941 1.542 -0.628
H -3.030 -2.300 1.766
H -2.745 -2.549 0.042
C -0.450 -1.377 0.925
C 1.140 3.420 -2.219
O 0.461 0.296 -0.519
H -0.369 -2.091 0.096
C 2.045 -1.021 0.740
C -0.213 2.016 -4.205
O 1.513 2.128 0.260
C -2.941 -1.794 0.804
H -1.874 -0.207 -0.126
C 1.160 -2.827 2.234
H -0.992 -2.891 2.366
H -3.906 -1.338 0.585
H 2.806 -0.251 0.612
H -0.264 -1.461 3.074
H -3.096 0.750 1.771
H -2.144 -0.187 2.913
H 1.306 -3.362 3.173
C 0.246 3.307 -4.451
H 0.639 0.389 1.532
H 1.198 -3.571 1.433
H 1.660 3.944 -1.431
H -0.738 1.472 -4.977
H 2.099 -1.692 -0.122
C 0.682 2.127 -1.972
C 0.675 -0.367 0.747
H 0.075 3.765 -5.415
H -0.347 0.422 -2.768
C -1.844 -0.734 0.830
H 1.276 5.011 -3.647
C -2.123 0.286 1.931

### CC(C)[C@@H]1CCCC[C@@H]1SCCN[C@@]1(Cl)CSc2ccccc2C1, C20H30ClNS2

Frequencies (harmonic, cm-1): 16, 20, 26, 36, 75, 81, 90, 105, 106, 138, 153, 179, 197, 223, 224, 256, 266, 272, 280, 291, 302, 312, 323, 337, 345, 360, 362, 374, 382, 417, 432, 442, 457, 469, 491, 523, 533, 544, 585, 652, 662, 684, 700, 728, 734, 760, 764, 777, 783, 827, 835, 840, 854, 882, 890, 897, 911, 918, 927, 934, 953, 968, 969, 987, 997, 998, 1024, 1040, 1049, 1051, 1085, 1088, 1094, 1102, 1118, 1123, 1147, 1152, 1172, 1176, 1185, 1189, 1207, 1212, 1219, 1233, 1245, 1251, 1267, 1274, 1285, 1298, 1306, 1321, 1322, 1323, 1337, 1343, 1356, 1369, 1374, 1376, 1384, 1386, 1389, 1399, 1407, 1408, 1425, 1455, 1466, 1466, 1482, 1488, 1491, 1494, 1500, 1504, 1507, 1511, 1521, 1524, 1527, 1529, 1617, 1641, 2997, 3004, 3004, 3015, 3020, 3027, 3036, 3040, 3041, 3051, 3054, 3058, 3065, 3068, 3068, 3075, 3083, 3098, 3104, 3112, 3113, 3113, 3115, 3135, 3143, 3176, 3186, 3196, 3208, 3474
Zero-point energy: 12.768 eV
Entropy at 298.15 K (vibrations below 60 cm^-1 counted as 60): 678.4 J/(mol K)
Rotational constants (GHz): 0.429, 0.089, 0.084

54
C20H30ClNS2
N -0.085 -1.658 -0.402
H 1.660 2.501 2.189
C 1.537 3.620 -0.301
C -0.489 -1.196 0.915
H 0.230 -7.663 -3.058
H -0.298 -0.940 -1.088
C 1.042 -3.952 -2.293
C 1.611 -4.979 -1.531
H 0.571 1.211 0.441
H -0.695 -2.052 1.560
C 0.264 2.912 -0.759
H 2.340 2.880 -0.226
H 0.466 2.339 -1.665
C 1.229 -2.132 -0.560
H -0.828 -5.861 -4.382
C 0.886 3.269 2.090
C 1.477 -2.544 -2.013
H 0.777 3.735 3.071
H 0.306 -0.612 1.391
H -2.561 2.074 3.366
C -0.140 -5.615 -3.587
C 0.456 -6.629 -2.843
H -1.403 5.033 0.433
H 2.549 -2.476 -2.194
C 0.150 -4.283 -3.308
H 0.606 -3.745 0.696
C -0.229 1.946 0.321
C -2.854 2.680 2.508
C -1.758 -0.362 0.811
C 1.541 -3.244 0.447
H 0.639 5.107 0.982
C 1.322 -6.313 -1.803
S 2.664 -4.508 -0.196
S -1.648 1.024 -0.349
H -3.653 3.350 2.830
H -2.527 3.746 -0.017
H -1.364 4.164 2.766
H 1.986 -2.842 1.353
C -1.673 3.485 1.964
H 1.764 -7.091 -1.196
H -0.307 -3.495 -3.892
H -3.261 2.022 1.740
H -0.504 3.643 -1.009
C -2.166 4.356 0.810
H -2.576 -0.972 0.428
H 2.300 4.730 1.383
C -0.436 2.580 1.709
H -2.042 -0.001 1.799
H 1.845 4.348 -1.052
C 1.357 4.287 1.058
H -0.545 1.745 2.410
Cl 2.491 -0.752 -0.227
H 0.975 -1.836 -2.672
H -3.002 4.965 1.157

### CC(C)[C@@H]1CCCC[C@@H]1SCCN[C@]1(Cl)CSc2ccccc2C1, C20H30ClNS2

Frequencies (harmonic, cm-1): 13, 15, 24, 43, 46, 61, 77, 101, 109, 131, 148, 166, 190, 212, 226, 232, 233, 252, 262, 278, 294, 301, 314, 321, 333, 342, 363, 394, 395, 404, 428, 436, 450, 471, 485, 506, 553, 558, 574, 658, 661, 692, 700, 718, 731, 756, 763, 788, 818, 828, 839, 853, 864, 868, 891, 894, 912, 917, 919, 930, 958, 968, 980, 994, 1002, 1009, 1015, 1030, 1047, 1059, 1076, 1094, 1099, 1106, 1111, 1126, 1153, 1156, 1157, 1177, 1181, 1189, 1202, 1212, 1220, 1238, 1240, 1260, 1269, 1274, 1281, 1297, 1307, 1309, 1320, 1325, 1326, 1341, 1356, 1371, 1376, 1388, 1389, 1392, 1396, 1398, 1405, 1413, 1428, 1458, 1462, 1474, 1480, 1486, 1489, 1490, 1496, 1505, 1509, 1512, 1519, 1519, 1520, 1522, 1616, 1643, 2988, 3012, 3015, 3017, 3024, 3026, 3029, 3032, 3037, 3042, 3048, 3052, 3058, 3070, 3074, 3085, 3091, 3098, 3102, 3105, 3108, 3110, 3110, 3118, 3134, 3166, 3176, 3194, 3209, 3466
Zero-point energy: 12.749 eV
Entropy at 298.15 K (vibrations below 60 cm^-1 counted as 60): 690.7 J/(mol K)
Rotational constants (GHz): 0.380, 0.087, 0.084

54
C20H30ClNS2
H 1.402 0.665 -3.647
H -1.057 -5.185 4.393
C 0.698 -0.942 3.354
H -0.091 -0.186 3.406
C 0.031 1.637 -4.954
H 0.697 1.502 -5.806
H -0.014 3.757 -0.981
S -0.647 -3.634 2.149
H -0.516 -4.923 6.783
H 0.458 -1.596 -3.834
H -3.549 2.257 -2.901
H -2.430 0.427 -1.808
H -1.216 -1.395 1.492
H -0.991 1.537 -5.322
C -0.442 0.661 -2.570
N 0.982 -0.108 1.085
S 1.878 1.569 -1.345
H -0.895 -0.978 -4.786
H 0.739 -0.903 -5.432
C 0.150 -0.807 -4.520
C 0.064 1.685 -1.538
C 0.860 -1.281 1.882
C -1.918 3.176 -1.829
C -0.577 -4.281 4.746
C -0.273 -4.133 6.088
H -0.274 -0.315 -2.100
H 2.084 1.124 2.360
H 1.144 -1.068 5.956
C 2.112 0.778 1.327
C 0.654 -1.972 5.618
H 1.007 -0.371 0.103
H -2.153 2.634 -3.887
H 0.032 3.497 -2.711
H -0.344 1.372 -0.573
Cl 2.344 -2.369 1.726
C -2.457 2.252 -2.913
C 2.025 1.993 0.414
H 1.172 2.617 0.681
C 0.347 -2.968 6.532
H 0.594 -2.841 7.576
H 2.927 2.593 0.524
H 0.166 2.652 -4.588
C -0.268 -3.272 3.826
C -0.394 3.118 -1.781
H -2.316 2.869 -0.857
H 3.064 0.261 1.169
H -2.322 0.184 -3.535
C 0.356 -2.099 4.258
H -0.227 -2.261 0.304
C -1.967 0.816 -2.719
H -2.251 4.201 -2.000
C 0.341 0.576 -3.900
H 1.613 -0.480 3.720
C -0.351 -2.046 1.366

### CC(C)[C@@H]1CCCC[C@H]1SCCN[C@]1(Cl)CSc2ccccc2C1, C20H30ClNS2

Frequencies (harmonic, cm-1): 11, 18, 27, 36, 67, 75, 82, 102, 109, 134, 146, 169, 199, 216, 230, 248, 249, 260, 266, 278, 287, 303, 306, 327, 331, 352, 362, 378, 384, 424, 432, 438, 456, 460, 480, 498, 523, 554, 571, 598, 650, 679, 702, 734, 747, 758, 761, 774, 793, 821, 838, 841, 865, 881, 887, 891, 920, 922, 935, 955, 957, 974, 975, 979, 995, 999, 1033, 1036, 1046, 1052, 1076, 1086, 1090, 1101, 1108, 1128, 1149, 1163, 1166, 1171, 1174, 1189, 1213, 1221, 1226, 1237, 1238, 1245, 1269, 1270, 1283, 1289, 1303, 1304, 1312, 1322, 1327, 1335, 1352, 1368, 1375, 1379, 1382, 1390, 1390, 1394, 1402, 1408, 1420, 1459, 1464, 1466, 1484, 1487, 1489, 1493, 1494, 1506, 1506, 1508, 1511, 1515, 1524, 1528, 1617, 1643, 2997, 3007, 3011, 3013, 3017, 3022, 3024, 3026, 3028, 3032, 3035, 3061, 3068, 3074, 3076, 3080, 3082, 3095, 3096, 3105, 3110, 3112, 3122, 3125, 3156, 3176, 3185, 3196, 3207, 3494
Zero-point energy: 12.744 eV
Entropy at 298.15 K (vibrations below 60 cm^-1 counted as 60): 686.8 J/(mol K)
Rotational constants (GHz): 0.378, 0.087, 0.080

54
C20H30ClNS2
H 0.279 1.516 1.027
C 1.564 -1.437 -0.672
C -4.707 -1.264 3.025
H 0.084 -2.955 -0.919
H 2.337 -2.050 -1.133
C 2.555 3.031 -1.745
H 5.690 -0.273 -2.118
H -7.890 -1.762 1.967
C 0.463 -2.325 -0.113
Cl -1.399 -3.443 2.155
C -2.581 -1.028 1.664
H -0.218 -0.847 1.079
H -6.595 -1.369 4.039
C 2.141 1.280 -0.007
H -0.578 3.414 -0.344
C -6.817 -1.640 1.921
H 0.975 3.799 0.381
C 1.086 3.426 -1.729
H -2.476 -0.115 1.070
H -2.117 -0.867 2.636
C -2.603 -2.787 -0.191
H 0.545 2.841 -2.480
H -3.094 -3.671 0.204
S -3.890 -1.709 -0.873
H 2.281 0.951 -2.121
C 0.671 1.699 0.025
H 1.153 -0.776 -1.432
H 2.675 1.856 0.754
C -6.164 -1.731 0.697
H 4.423 -0.875 -1.052
C 4.632 -0.185 -1.867
H 0.096 1.068 -0.659
H 4.665 1.884 -2.297
H -6.715 -1.938 -0.210
C 0.483 3.161 -0.359
C 2.797 1.560 -1.369
H 0.865 -2.989 0.659
H -1.963 -3.080 -1.019
H 6.169 1.577 -0.428
C -6.088 -1.419 3.086
H 3.106 3.671 -1.049
C -4.043 -1.314 1.804
C -4.783 -1.568 0.642
C 5.099 1.655 -0.231
H 4.056 -0.494 -2.741
H 4.869 0.996 0.605
H -4.140 -1.088 3.929
C 4.310 1.255 -1.474
H 2.980 3.206 -2.735
H 4.894 2.683 0.072
H 0.976 4.475 -2.004
S 2.334 -0.423 0.626
N -0.610 -1.492 0.401
C -1.784 -2.094 0.903